Molecules in contact, calculated (gas phase, best geometry found, against the relaxed molecules far apart, ±0.004 eV)

pair,energy gained on contact (eV),closest contact
CCCCCO with c1cnc[nH]1,0.317,O···H 1.94 Å